# Calculated bonds broken and formed (gas phase, 298.15 K, bond dissociation enthalpies in kcal/mol, machine-learned potential, ±0.5 kcal/mol)

COC(=O)CC(C)C + [H][H] (hydrogen) -> CCCC(=O)OC + C (methane); broken C-C in COC(=O)CC(C)C 88.9, H-H in [H][H] (hydrogen) 104.1; formed C-H in CCCC(=O)OC 99.2, C-H in C (methane) 104.7; ΔH 193.0 - 203.9 = -10.9 kcal/mol